Enthalpies of homolysis, calculated (isolated molecules, 298.15 K, ±1.9 kJ/mol)

**Cc1cncc(S)c1**

| bond | radicals formed | enthalpy of homolysis (kJ/mol) |
| --- | --- | --- |
| S-H | Cc1cncc([S])c1 + hydrogen atom, [H] | 337.3 |
| C-S | Cc1c[c]cnc1 + sulfanyl radical, [SH] | 366.9 |
| C-H | [CH2]c1cncc(S)c1 + hydrogen atom, [H] | 376.5 |
| C-C | methyl radical, [CH3] + Sc1c[c]cnc1 | 435.4 |
| C-H | Cc1cn[c]c(S)c1 + hydrogen atom, [H] | 448.3 |
| C-H | Cc1[c]ncc(S)c1 + hydrogen atom, [H] | 450.2 |
| C-H | Cc1[c]c(S)cnc1 + hydrogen atom, [H] | 469.8 |

**Fc1cncc(Br)c1**

| bond | radicals formed | enthalpy of homolysis (kJ/mol) |
| --- | --- | --- |
| C-Br | Fc1c[c]cnc1 + bromine atom, [Br] | 338.9 |
| C-H | Fc1[c]ncc(Br)c1 + hydrogen atom, [H] | 455.9 |
| C-H | Fc1cn[c]c(Br)c1 + hydrogen atom, [H] | 458.8 |
| C-H | Fc1[c]c(Br)cnc1 + hydrogen atom, [H] | 486.0 |
| C-F | fluorine atom, [F] + Brc1c[c]cnc1 | 521.9 |

**Fc1cncc(Cl)c1**

| bond | radicals formed | enthalpy of homolysis (kJ/mol) |
| --- | --- | --- |
| C-Cl | Fc1c[c]cnc1 + chlorine atom, [Cl] | 400.5 |
| C-H | Fc1[c]ncc(Cl)c1 + hydrogen atom, [H] | 456.2 |
| C-H | Fc1cn[c]c(Cl)c1 + hydrogen atom, [H] | 458.9 |
| C-H | Fc1[c]c(Cl)cnc1 + hydrogen atom, [H] | 488.4 |
| C-F | fluorine atom, [F] + Clc1c[c]cnc1 | 522.0 |

**N#Cc1cncc(N)c1**

| bond | radicals formed | enthalpy of homolysis (kJ/mol) |
| --- | --- | --- |
| N-H | N#Cc1cncc([NH])c1 + hydrogen atom, [H] | 390.4 |
| C-N | N#Cc1c[c]cnc1 + amino radical, [NH2] | 441.7 |
| C-H | N#Cc1cn[c]c(N)c1 + hydrogen atom, [H] | 447.3 |
| C-H | N#Cc1[c]ncc(N)c1 + hydrogen atom, [H] | 459.4 |
| C-H | N#Cc1[c]c(N)cnc1 + hydrogen atom, [H] | 479.1 |
| C-C | [C]#N + Nc1c[c]cnc1 | 556.3 |